Bonds broken and formed (calculated, isolated molecules, 298.15 K, bond dissociation enthalpies in kJ/mol, ±1.9 kJ/mol)

Cc1cc(Cl)n[nH]1 + hydrogen bromide, Br -> Clc1cc(Br)[nH]n1 + methane, C; broken C-C in Cc1cc(Cl)n[nH]1 466.9, Br-H in hydrogen bromide, Br 364.7; formed C-Br in Clc1cc(Br)[nH]n1 357.9, C-H in methane, C 438.0; ΔH 831.6 - 795.9 = 35.7 kJ/mol